# Calculated geometry (gas phase, Å, at the energy minimum)

19
C5H11FS2
H -0.816 -1.564 1.877
C -0.167 3.494 0.152
F 0.441 3.100 -1.026
C 1.097 -1.689 -1.010
H 0.423 -2.315 -1.598
H -1.194 3.768 -0.075
H -0.309 0.561 -1.232
H 0.521 -2.656 1.509
H -1.526 -0.684 -0.926
H 1.885 -2.329 -0.614
H 1.039 -0.380 0.680
C 0.338 -1.007 0.124
S -1.604 0.951 0.735
C -0.727 -0.093 -0.468
H 0.391 4.336 0.561
S -0.141 2.204 1.392
H 1.554 -0.961 -1.679
C -0.261 -2.038 1.069
H -0.944 -2.697 0.528
SMILES: CC(C)CSSCF

27
C7H17NS2
H 1.944 1.510 -1.729
H -0.317 -2.830 2.915
H -0.310 -1.135 2.399
H 1.057 -2.188 1.992
H 0.657 -3.990 0.252
H 0.270 2.891 -2.874
N -0.741 -2.526 0.904
C -0.408 -3.877 0.494
H -0.109 3.342 0.837
H -0.654 -4.565 1.301
H -1.165 3.461 -2.020
C -0.590 2.440 0.451
C 1.493 1.676 -0.750
H -0.467 1.653 1.194
C -0.120 3.179 -1.899
H -0.995 -4.149 -0.382
H -0.961 -0.596 0.184
C -0.616 -1.572 -0.150
S 1.846 0.216 0.271
H 2.046 2.483 -0.258
S 1.087 -1.303 -0.855
H -1.654 2.649 0.344
C -0.034 -2.149 2.114
C 0.022 2.048 -0.886
H -1.207 -1.901 -1.005
H -0.502 1.171 -1.279
H 0.427 4.063 -1.564
SMILES: CC(C)CSSCN(C)C